## Calculated proton affinities (isolated molecules, 298.15 K, ±2 kJ/mol)

### N#CC1CCCC(C=O)O1

ion formed: atom; proton affinity (kJ/mol)
N#CC1CCCC(C=[OH+])O1: O; 788
N#CC1CCCC(C=O)[OH+]1: O; 774
[NH+]#CC1CCCC(C=O)O1: N; 774

### N#CC1CCCC(CO)O1

N#CC1CCCC(CO)[OH+]1: O; 809
[NH+]#CC1CCCC(CO)O1: N; 794
N#CC1CCCC(C[OH2+])O1: O; 794